Computed enthalpies of isomers (isolated molecules, 298.15 K, ±1.5 kJ/mol):

**C12H14NOP**

isomer: ΔH relative to the lowest isomer listed (kJ/mol)
CP(C)/C=C/OCc1ccc(C#N)cc1: 0.0
CP(C)/C=C\OCc1ccc(C#N)cc1: 8.1

**C9H11FSi**

C=C[SiH2]Cc1ccc(F)cc1: 0.0
Fc1ccc(/C=C/C[SiH3])cc1: 12.4
FCc1cccc(/C=C/[SiH3])c1: 22.8
Fc1ccc(C/C=C/[SiH3])cc1: 23.8
Fc1ccc([C@H]2C[C@@H]2[SiH3])cc1: 46.9